## Reaction enthalpies from bond strengths (calculated, gas phase, 298.15 K, bond dissociation enthalpies in kcal/mol, ±0.5 kcal/mol)

CCC(C)(C)CC#N + methane, C -> CC(C)C(C)(C)CC#N + hydrogen, [H][H]
Broken: C-H in CCC(C)(C)CC#N 99.6, C-H in methane, C 104.7
Formed: C-C in CC(C)C(C)(C)CC#N 87.2, H-H in hydrogen, [H][H] 104.1
ΔH = 204.3 - 191.3 = 13.0 kcal/mol

CCC(C)(C)CCO + hydrogen fluoride, F -> CC(C)(F)CCO + ethane, CC
Broken: C-C in CCC(C)(C)CCO 84.4, F-H in hydrogen fluoride, F 136.3
Formed: C-F in CC(C)(F)CCO 117.0, C-H in ethane, CC 101.0
ΔH = 220.7 - 218.0 = 2.7 kcal/mol